Relaxed molecules: calculated positions (Å); atoms in no particular order

atom x y z
H1 -1.82 1.44 -1.10
H2 0.57 3.24 -0.51
O3 0.82 -3.27 1.68
H4 0.77 -0.14 1.15
H5 -1.37 -0.83 -1.82
H6 -0.11 -2.86 -0.73
C7 0.79 -2.21 1.08
N8 0.87 -1.00 1.68
H9 -0.19 1.41 -1.81
O10 -0.26 1.51 0.25
C11 -0.82 -0.45 -0.95
C12 0.70 -2.18 -0.44
H13 0.30 3.18 1.24
H14 0.91 -0.97 2.68
C15 -0.80 1.06 -0.97
C16 -0.11 2.91 0.27
H17 1.63 -2.58 -0.82
O18 0.52 -0.89 -0.98
H19 -1.32 -0.79 -0.04
H20 -1.08 3.41 0.14

SMILES: COCCOCC(N)=O

---

atom x y z
O1 1.64 -1.56 -2.94
H2 0.78 -0.01 -4.04
H3 0.20 2.26 -3.23
C4 -0.75 -1.26 2.72
H5 -1.40 -2.37 4.43
C6 0.43 1.94 -2.23
H7 0.81 -0.39 0.54
C8 -0.31 0.74 -1.68
H9 -1.57 0.64 2.23
C10 -0.77 0.72 -0.27
H11 0.85 -1.82 -2.45
O12 -0.52 -2.25 2.07
H13 -1.00 0.29 -2.38
H14 2.49 0.12 -3.63
H15 -1.71 1.22 -0.07
H16 -2.10 -0.74 4.31
H17 -0.43 -0.93 4.81
C18 -0.60 0.14 2.15
C19 -0.11 0.14 0.74
H20 0.08 0.68 2.81
C21 1.14 0.63 -2.04
C22 1.52 -0.18 -3.24
H23 1.84 0.58 -1.22
C24 -1.20 -1.34 4.16
H25 0.66 2.74 -1.53

SMILES: CC(=O)C/C=C/[C@H]1C[C@@H]1CO

---

atom x y z
O1 1.33 -2.95 -1.57
H2 -1.51 5.36 0.72
C3 -1.40 3.27 0.54
H4 2.40 -1.47 0.46
C5 -1.34 -0.91 -0.26
C6 2.71 -3.18 -1.34
H7 3.01 -3.93 -2.06
C8 -1.32 4.60 -0.04
H9 1.12 0.13 1.80
C10 0.62 -0.42 1.01
C11 -1.50 0.81 1.59
H12 -0.34 4.79 -0.46
C13 -0.73 -0.19 0.77
C14 -1.45 2.16 1.02
H15 -2.54 0.49 1.67
H16 2.88 -3.55 -0.33
H17 -2.40 -0.75 -0.46
C18 0.72 -2.03 -0.77
H19 -1.11 -2.38 -1.81
H20 -1.10 0.84 2.61
H21 -2.06 4.72 -0.83
C22 -0.64 -1.82 -1.02
H23 3.29 -2.27 -1.50
C24 1.36 -1.33 0.25

SMILES: CC#CCc1ccc(OC)cc1